# Electron affinities of radicals (calculated, gas phase, 298.15 K, ±0.02 eV)

radical: anion | electron affinity (eV)
C#CCOC(=O)[C](O)N(C)C: C#CCOC(=O)[C-](O)N(C)C | 1.111
C#CCOC(=O)[C](O)CC: C#CCOC(=O)[C-](O)CC | 1.327
C#CCOC(=O)[C](O)CN: C#CCOC(=O)[C-](O)CN | 1.594
C#CCOC(=O)[C](O)C=C: C#CCOC(=O)[C-](O)C=C | 1.642
C#CCOC(=O)[C](O)C(F)(F)F: C#CCOC(=O)[C-](O)C(F)(F)F | 2.281
C#CCOC(=O)[C](O)C=O: C#CCOC(=O)[C-](O)C=O | 2.469
C#CCOC(=O)C([O])CN: C#CCOC(=O)C([O-])CN | 2.611
C#CCOC(=O)C([O])CC: C#CCOC(=O)C([O-])CC | 2.657
C#CCOC(=O)C([O])N(C)C: C#CCOC(=O)C([O-])N(C)C | 2.710
C#CCOC(=O)C([O])C=C: C#CCOC(=O)C([O-])C=C | 2.768
C#CCOC(=O)C([O])C=O: C#CCOC(=O)C([O-])C=O | 2.992
C#CCOC(=O)C([O])C(F)(F)F: C#CCOC(=O)C([O-])C(F)(F)F | 3.204
[C]#CCOC(=O)C(O)CN: [C-]#CCOC(=O)C(O)CN | 3.450
[C]#CCOC(=O)C(O)CC: [C-]#CCOC(=O)C(O)CC | 3.495
[C]#CCOC(=O)C(O)N(C)C: [C-]#CCOC(=O)C(O)N(C)C | 3.502
[C]#CCOC(=O)C(O)C=C: [C-]#CCOC(=O)C(O)C=C | 3.545
[C]#CCOC(=O)C(O)C=O: [C-]#CCOC(=O)C(O)C=O | 3.586
[C]#CCOC(=O)C(O)C(F)(F)F: [C-]#CCOC(=O)C(O)C(F)(F)F | 3.656